Calculated electron affinities of radicals (isolated molecules, 298.15 K, machine-learned potential, ±0.6 kcal/mol):

{"radical": "[NH]C1CNCNC1", "anion": "[NH-]C1CNCNC1", "electron_affinity_kcal_per_mol": 28.3}
{"radical": "NC1C[N]CNC1", "anion": "NC1C[N-]CNC1", "electron_affinity_kcal_per_mol": 25.6}
{"radical": "[CH2]S(=O)(=O)COC(=O)CCc1ccccc1", "anion": "[CH2-]S(=O)(=O)COC(=O)CCc1ccccc1", "electron_affinity_kcal_per_mol": 59.6}
{"radical": "CS(=O)(=O)[CH]OC(=O)CCc1ccccc1", "anion": "CS(=O)(=O)[CH-]OC(=O)CCc1ccccc1", "electron_affinity_kcal_per_mol": 50.4}
{"radical": "CS(=O)(=O)COC(=O)[CH]Cc1ccccc1", "anion": "CS(=O)(=O)COC(=O)[CH-]Cc1ccccc1", "electron_affinity_kcal_per_mol": 59.5}
{"radical": "CSC[N]C(=O)NCc1ccccc1", "anion": "CSC[N-]C(=O)NCc1ccccc1", "electron_affinity_kcal_per_mol": 64.5}
{"radical": "CSCNC(=O)[N]Cc1ccccc1", "anion": "CSCNC(=O)[N-]Cc1ccccc1", "electron_affinity_kcal_per_mol": 65.5}
{"radical": "N#C[CH]C(=S)c1ccc(F)cc1", "anion": "N#C[CH-]C(=S)c1ccc(F)cc1", "electron_affinity_kcal_per_mol": 75.1}
{"radical": "CC(C)CC([O])=C=O", "anion": "CC(C)CC([O-])=C=O", "electron_affinity_kcal_per_mol": 29.3}
{"radical": "C1C[N]c2[nH]nnc2C1", "anion": "C1C[N-]c2[nH]nnc2C1", "electron_affinity_kcal_per_mol": 39.5}
{"radical": "C1CNC2=C(C1)N=N[N]2", "anion": "C1CNc2[n-]nnc2C1", "electron_affinity_kcal_per_mol": 55.6}
{"radical": "[NH]Cc1ccc2cc(CN)oc2c1", "anion": "[NH-]Cc1ccc2cc(CN)oc2c1", "electron_affinity_kcal_per_mol": 24.8}
{"radical": "[NH]Cc1cc2ccc(CN)cc2o1", "anion": "[NH-]Cc1cc2ccc(CN)cc2o1", "electron_affinity_kcal_per_mol": 29.3}
{"radical": "COC(=O)[CH]C(=O)c1cccc([N+](=O)[O-])c1", "anion": "COC(=O)[CH-]C(=O)c1cccc([N+](=O)[O-])c1", "electron_affinity_kcal_per_mol": 76.5}
{"radical": "O=C[CH]OC=CCF", "anion": "O=C[CH-]OC=CCF", "electron_affinity_kcal_per_mol": 47.8}
{"radical": "CSCO[O]", "anion": "CSCO[O-]", "electron_affinity_kcal_per_mol": 37.6}